**Reaction enthalpies from bond strengths, calculated (gas phase, 298.15 K, bond dissociation enthalpies in kJ/mol, ±2 kJ/mol)**

C=CC1CCC(C)CC1 + BrBr → CBr + C=CC1CCC(Br)CC1: ΔH -29.4 kJ/mol
  broken: C-C in C=CC1CCC(C)CC1 374.1, Br-Br in BrBr 192.5
  formed: C-Br in CBr 293.5, C-Br in C=CC1CCC(Br)CC1 302.5